Geometry of C=C[C@]1(CN)OCS[C@@H]2CCC[C@H]21, C10H17NOS, computed (isolated molecules, Å, at the energy minimum)

Rotational constants (GHz): 0.961, 0.622, 0.495

30
C10H17NOS
H 0.82 2.54 -2.12
H -0.75 -2.73 2.06
C 0.26 0.70 -0.13
H 0.45 0.00 2.56
H -0.12 2.16 1.46
H -0.44 -2.07 -1.69
H -1.66 3.31 -0.62
C 0.25 -0.70 0.50
H 2.49 -1.18 3.14
C -0.56 1.81 0.53
C 0.94 -0.64 1.83
C -0.25 0.76 -1.57
C 2.06 -1.28 2.16
H -1.68 -0.66 1.44
O 1.03 -1.59 -0.32
C -0.21 2.26 -1.87
H -1.75 -1.19 -0.21
H -1.28 0.41 -1.63
H 0.00 3.75 -0.30
H -0.66 -3.23 0.53
C -0.65 2.91 -0.54
H -0.84 2.53 -2.72
H 1.23 -2.50 -2.09
H 1.31 1.01 -0.16
H -1.57 1.44 0.77
H 2.56 -1.92 1.44
C -1.17 -1.27 0.71
S 0.76 -0.25 -2.66
C 0.60 -1.74 -1.65
N -1.21 -2.65 1.16